**Conformers of N#Cn1nnc(OC(F)(F)F)n1 (calculated, isolated molecules, atoms numbered as in the SMILES, hydrogens last, machine-learned potential, ±0.1 kcal/mol)**

conformer	shape	energy above the lowest (kcal/mol)
1	N5-C6-O7-C8 179°; C6-O7-C8-F9 -180°	0.00
2	N5-C6-O7-C8 1°; C6-O7-C8-F9 179°	0.29